Heats of reaction, computed (gas phase, 298.15 K, machine-learned potential, ±0.03 eV)

reaction: type | reaction enthalpy (eV) | Gibbs energy of reaction (eV)
CSCOCC(C)C + C (methane) → CC (ethane) + CCCOCSC: exchange of groups with methane | 0.193 | 0.146
CSCOCC(F)(F)F + C (methane) → CC(F)(F)F + COCSC: exchange of groups with methane | 0.010 | -0.066